Conformers of CS[C@@H]1CC[C@@H]2CS[C@@H](S(C)(=O)=O)C[C@@H]2NC1, computed (gas phase, atoms numbered as in the SMILES, hydrogens last, ±0.1 kcal/mol)

| conformer | shape | ΔE (kcal/mol) |
| --- | --- | --- |
| 1 | C1-S2-C3-C4 -50°; S8-C9-S10-C11 -177° | 0.00 |
| 2 | C1-S2-C3-C4 -162°; S8-C9-S10-C11 -58° | 1.20 |
| 3 | C1-S2-C3-C4 -175°; S8-C9-S10-C11 66° | 1.56 |
| 4 | C1-S2-C3-C4 69°; S8-C9-S10-C11 -58° | 2.21 |
| 5 | C1-S2-C3-C4 57°; S8-C9-S10-C11 -58° | 2.24 |